Geometry, calculated (isolated molecules, Å, at the energy minimum):

36
C15H19ClO
H -3.1824 3.6782 0.3937
H 1.9577 1.3052 3.1961
H 0.6923 1.4726 -0.7617
H 0.5036 -2.2905 -0.6608
H -3.2533 3.7603 -1.3841
C 2.7474 0.5644 3.1957
C 0.7801 -2.1330 2.0197
H 1.4524 -0.7527 -4.3045
C -1.6734 -0.9319 -0.7538
H 3.6114 0.7589 3.8141
C 1.4885 -0.8610 1.5720
H -4.7540 3.7329 -0.4336
H 2.2799 -1.9485 -2.3846
C -1.4103 1.8268 -0.6535
C 0.8229 -1.2680 -0.8912
O -3.8408 1.9520 -0.5513
Cl 1.7842 -3.6002 1.7835
H 3.4605 -1.2679 2.4739
C -0.3912 -0.3784 -0.7814
H 2.7436 -1.6256 -0.0001
C -3.7368 3.3605 -0.4911
H 0.5486 -2.0900 3.0799
C 0.9581 -0.6532 -3.3489
H -0.1360 -2.2952 1.4588
C -2.8051 -0.1367 -0.6772
C 1.4076 -1.3103 -2.2810
C 2.6548 -0.5412 2.4589
H -1.2830 2.8977 -0.6173
H 0.7436 -0.0668 1.6873
C 1.9317 -0.9029 0.1070
H -1.7860 -2.0083 -0.8012
C -2.6777 1.2510 -0.6258
H 2.3500 0.0725 -0.1501
C -0.2846 1.0074 -0.7319
H -3.7952 -0.5688 -0.6586
H 0.0908 -0.0094 -3.2971
SMILES: C=C[C@H](CCl)C[C@H](C=C)c1ccc(OC)cc1

34
C10H16N4O3S
H -3.1526 -1.8048 0.7353
C -1.7115 -0.5928 -1.9008
H -2.7017 -2.4550 -1.6653
S -1.9819 0.9207 1.7085
H 0.1387 1.1304 -3.7911
H -1.6888 -0.7501 -3.9301
H -0.9499 2.4814 -1.6122
C -0.6243 1.4513 -1.7379
N -0.5758 0.5505 2.4458
O -3.0041 0.3975 2.5546
C 2.6700 0.0410 0.4618
N 1.4260 -1.4417 1.8815
H -0.5940 -0.3694 2.8684
H 1.4584 -2.2838 1.3078
C 3.5434 -0.9265 1.2605
C -2.5860 -1.2063 0.0459
C -2.0337 0.0456 0.2090
H 4.4627 -0.4906 1.6422
O 2.7513 -1.2940 2.3899
C 1.2589 -0.2823 0.9909
H -1.5859 1.5281 -3.6783
H 2.7566 -0.1234 -0.6100
N -1.0994 -0.4779 -3.1553
O -1.9063 2.3030 1.3600
H 0.4173 1.3865 -1.4083
H 3.7796 -1.8214 0.6756
C -0.7663 0.9802 -3.2094
H 1.4105 1.1240 2.5914
C -1.4842 0.4388 -1.0449
N -2.3632 -1.6033 -1.2591
H 0.5507 1.7572 1.1912
C 0.6927 0.8715 1.8094
H 2.9303 1.0779 0.6721
H 0.5625 -0.5622 0.2010
SMILES: O=S(=O)(NC[C@H]1CCON1)c1c[nH]c2c1CCN2

37
C8H16BFO8S3
H -1.0984 2.7267 1.6203
S -1.0848 -0.1865 -3.0767
O -2.9308 -1.7994 2.4367
O -1.7141 1.4537 -0.5994
C -1.0987 -1.2682 -1.6310
C -0.0775 1.0941 -2.2715
H 0.4827 2.6487 2.4493
S 0.6794 1.9342 0.2893
C -0.5747 -2.0090 1.4204
O 1.8687 1.1770 0.5579
O -1.4778 -3.4418 3.2938
H -0.3849 2.0765 -2.6252
H 2.1577 3.0754 -2.6182
H 0.6649 -0.8892 -0.4834
C -0.4208 0.9338 -0.7830
H 1.5459 -1.5183 1.3827
C -0.3742 -0.5569 -0.4808
H -0.4517 1.1439 2.1998
O -1.0032 -0.7825 0.7621
C 2.6582 2.1336 -2.4160
H -2.2353 -3.6423 3.8479
H -2.1141 0.9514 0.1195
S 1.6168 0.7970 -2.9040
H 1.0780 -2.7589 2.5525
O 2.0971 -0.4150 -2.3104
O 0.7749 3.2253 -0.3304
H 2.9291 2.0375 -1.3720
F -0.4841 -2.4754 -1.8902
H 0.7193 -1.0631 2.8734
B -1.7247 -2.4276 2.4292
H -2.1301 -1.4945 -1.3647
C 0.7764 -1.8201 2.0913
H -0.4893 -2.7866 0.6535
H -2.9530 -1.1162 1.7634
C -0.2144 2.1242 1.7986
H 3.5275 2.0175 -3.0610
O 1.4600 0.9009 -4.3236
SMILES: C[C@H](O[C@H]1[C@H](F)S[C@H](S(C)(=O)=O)[C@]1(O)S(C)(=O)=O)B(O)O

37
C8H16BFO8S3
S 0.3229 -1.8146 -1.4007
C 1.1358 -0.1353 2.3034
H 2.2042 -0.3038 0.4390
H 1.9345 -2.6865 0.3052
C 0.4106 -1.5061 0.4287
C -0.8712 -1.5824 1.2810
S -0.4729 -0.7207 2.8396
H 1.2973 4.7341 -0.0838
H -1.1798 -0.0908 -1.9853
H -1.4470 1.9638 -0.0406
C 1.1668 -0.2205 0.7770
S -2.4907 -0.9305 0.7527
H -1.0570 -2.6371 1.4843
O -0.6278 -2.8723 -1.5962
C -3.2551 -2.2534 -0.1220
C 1.1724 2.1221 0.1922
H -0.2644 -0.8207 -3.3496
F 2.1757 -0.8680 2.8372
O -1.2572 2.9048 -0.1504
O 1.7115 -2.0412 -1.7136
H -3.3706 -3.0916 0.5593
H -2.6649 -2.5243 -0.9903
O 0.4899 0.8534 0.1940
O 1.1414 -2.6234 0.8561
H 1.6295 2.2826 1.1765
C 2.2747 2.1561 -0.8621
H 1.2545 0.8871 2.6550
H 2.8433 3.0830 -0.7819
H 2.9827 1.3361 -0.7431
O -2.3194 0.1751 -0.1514
H 0.5318 0.3610 -2.2633
C -0.2098 -0.4231 -2.3368
O 0.3624 4.5502 -0.1602
H 1.8609 2.1105 -1.8687
H -4.2304 -1.8610 -0.4032
O -3.2264 -0.7419 1.9647
B 0.0415 3.2295 -0.0427
SMILES: C[C@H](O[C@H]1[C@H](F)S[C@@H](S(C)(=O)=O)[C@@]1(O)S(C)(=O)=O)B(O)O

37
C8H16BFO8S3
O -0.0648 0.2578 1.2690
C 0.2250 -0.5561 0.1782
S -1.8249 1.1589 -0.8901
H 2.5139 -0.3029 -4.5562
S 1.1715 -1.3269 -3.0072
H 2.4435 -0.2252 3.4885
C -0.4350 -1.9464 0.2299
C 2.0548 -0.1077 2.4782
O -2.3826 1.2692 -2.2068
H 2.4540 0.8179 2.0634
O 0.3109 1.0049 4.8251
H 0.5025 1.9476 -0.8407
H -3.8449 0.9831 0.1335
H -0.0321 1.7506 5.3222
O 0.6677 1.1993 -1.4347
H 2.0090 0.8601 -3.2817
O 0.7980 -2.3534 -3.9324
C 1.6915 0.0694 -3.9488
C 0.5347 -0.0579 2.5418
C -2.9834 0.3167 0.1293
H -1.0493 -0.4802 -2.9793
H 0.1516 -1.0270 2.8791
S -1.0517 -2.3248 -1.4329
C -0.2307 0.1910 -1.0777
H -0.8377 2.1078 2.0761
H 0.2563 -2.7197 0.5544
H 0.8701 0.3861 -4.5860
B 0.0081 1.0932 3.5034
H 2.4243 -0.9411 1.8812
O 2.1387 -1.5987 -1.9825
O -0.7072 2.1427 3.0317
O -1.4095 2.3541 -0.1945
H -2.5677 0.1956 1.1222
F -1.4896 -1.9652 1.1222
H 1.2980 -0.7060 0.0403
C -0.3795 -0.8299 -2.1944
H -3.2337 -0.6368 -0.3235
SMILES: C[C@H](O[C@H]1[C@@H](F)S[C@H](S(C)(=O)=O)[C@@]1(O)S(C)(=O)=O)B(O)O

36
C10H17N5O4
O -5.1935 0.9364 -1.7565
H 4.0337 -2.9772 0.8732
H -0.2750 0.5195 1.9434
N -1.8990 0.7017 -1.0294
H 0.0863 2.3790 3.0926
C -2.3441 1.6042 -0.1518
H -6.4436 0.0839 -3.0800
N -1.5521 2.1861 0.8456
H 1.8672 -0.7987 2.5461
H 1.9317 -3.0493 -0.8965
H -1.7087 3.1874 0.8636
H 0.6610 -1.2901 0.4787
C -5.3859 0.0395 -2.8470
C 3.1729 -2.3217 0.7507
H 2.2171 1.3567 0.3997
C 2.5214 -0.1740 1.9185
H 3.0170 0.5372 2.5752
H 3.5516 -2.5619 -1.4073
O 0.9399 -0.4668 -1.4211
C 1.2234 -0.4973 -0.0115
N 3.5542 -0.9839 1.2522
H 3.0004 -0.1918 -1.1769
C 2.7251 -2.3189 -0.7425
H 2.3619 -2.7386 1.3598
C 0.4407 1.2581 1.5705
C 2.2333 -0.9178 -0.9500
H -5.0983 -0.9717 -2.5651
O 0.8609 2.0983 2.5988
N -2.9464 0.2939 -1.8193
H 4.3249 -1.0903 1.8926
H -4.7920 0.3489 -3.7051
N -3.6324 1.8285 -0.2836
C -3.9390 0.9995 -1.3169
O -0.1900 1.9751 0.5190
H -0.9538 0.4179 -1.2378
C 1.6290 0.5987 0.9182
SMILES: COc1n[nH]c(NO[C@H](O)[C@H]2CNCC[C@H]3O[C@H]23)n1